Computed positions (bohr), relaxed positions (bohr), forces (hartree/bohr, ±0.00018) and work on the way back, half of force times distance (hartree), distorted molecules. Atoms in the order of the SMILES, hydrogens last

O=C[C@@H]1C[C@@H]1/C=C\CF:

atom x y z x0 y0 z0 Fx Fy Fz work
O1 -1.986 2.416 -4.555 -2.003 2.364 -4.592 -0.0026 -0.0076 0.0173 -0.0001
C2 -3.158 2.477 -2.556 -3.184 2.521 -2.637 -0.0455 0.0167 -0.0574 0.0033
C3 -2.176 2.960 -0.131 -2.041 2.882 -0.120 0.0887 -0.0185 0.0192 0.0068
C4 0.811 3.763 0.066 0.642 3.786 0.066 -0.0677 -0.0321 0.0281 0.0054
C5 0.079 1.123 0.777 0.100 1.103 0.755 0.0052 -0.0020 -0.0557 0.0007
C6 0.943 -1.042 -0.997 0.978 -0.936 -0.926 -0.0013 0.0238 0.0175 0.0019
C7 1.734 -3.358 -0.358 1.628 -3.293 -0.298 -0.0450 0.0430 0.0698 0.0059
C8 1.573 -4.560 2.283 1.646 -4.590 2.203 0.0340 -0.0403 -0.0540 0.0040
F9 0.833 -3.081 4.153 0.770 -3.101 4.172 -0.0123 0.0239 0.0254 0.0004
H10 -5.367 2.449 -2.708 -5.263 2.375 -2.659 0.0311 -0.0055 0.0070 0.0020
H11 -3.397 3.457 1.316 -3.350 3.420 1.352 -0.0197 0.0098 0.0231 -0.0002
H12 1.528 4.141 -1.691 1.566 4.101 -1.729 0.0195 0.0044 -0.0401 0.0010
H13 1.182 5.071 1.524 1.092 5.098 1.559 0.0039 0.0104 0.0133 0.0002
H14 0.059 0.684 2.700 0.015 0.677 2.740 -0.0034 -0.0036 0.0238 0.0006
H15 1.133 -0.505 -2.956 1.120 -0.430 -2.903 -0.0011 0.0021 -0.0015 0.0000
H16 2.368 -4.503 -1.738 2.265 -4.525 -1.809 0.0221 -0.0407 -0.0439 0.0009
H17 3.537 -5.225 2.591 3.561 -5.179 2.690 -0.0077 0.0025 0.0090 0.0004
H18 0.416 -6.317 2.235 0.454 -6.273 2.135 0.0018 0.0135 -0.0008 0.0004

Sum of the work: 0.0334 hartree. Energy above the relaxed shape: 0.0338 hartree

C#CCC1C=C1:

atom x y z x0 y0 z0 Fx Fy Fz work
C1 0.916 -0.984 -5.056 0.950 -0.981 -5.130 0.0205 -0.0206 -0.0424 0.0019
C2 -0.009 -0.127 -3.188 0.018 -0.076 -3.259 -0.0049 0.0118 0.0007 0.0002
C3 -1.071 1.037 -0.985 -1.047 1.011 -0.952 -0.0168 -0.0154 0.0253 0.0004
C4 0.622 0.631 1.277 0.661 0.616 1.323 0.0131 -0.0051 0.0266 0.0009
C5 0.380 -1.690 2.925 0.373 -1.661 2.986 -0.0147 0.0213 0.0200 0.0010
C6 -0.453 0.435 3.972 -0.420 0.451 3.941 0.0209 -0.0336 -0.0397 0.0007
H7 1.737 -1.770 -6.788 1.755 -1.772 -6.789 -0.0096 0.0086 0.0214 -0.0001
H8 -2.927 0.127 -0.566 -2.884 0.157 -0.574 0.0114 0.0081 -0.0024 0.0004
H9 -1.394 3.032 -1.170 -1.361 3.029 -1.252 -0.0017 0.0097 -0.0089 0.0003
H10 2.559 1.411 1.132 2.538 1.414 1.075 -0.0134 -0.0020 -0.0052 0.0003
H11 0.646 -3.722 3.183 0.673 -3.659 3.153 0.0002 0.0122 -0.0051 0.0005
H12 -1.261 1.444 5.495 -1.257 1.470 5.483 -0.0050 0.0051 0.0098 0.0000

Sum of the work: 0.0064 hartree. Energy above the relaxed shape: 0.0065 hartree

CO[C@@H]1CCC[C@H](OP(=O)(OC)OC)C1:

atom x y z x0 y0 z0 Fx Fy Fz work
C1 -2.282 8.288 2.560 -2.282 8.288 2.560 0.0006 -0.0003 0.0007 0.0000
O2 -0.988 6.670 0.885 -0.988 6.670 0.885 0.0001 -0.0002 0.0000 0.0000
C3 -0.825 4.146 1.756 -0.825 4.146 1.756 -0.0003 0.0002 0.0006 0.0000
C4 1.013 3.834 3.952 1.013 3.834 3.952 -0.0004 -0.0003 -0.0005 0.0000
C5 1.275 1.052 4.669 1.275 1.052 4.669 0.0003 0.0000 0.0003 0.0000
C6 2.108 -0.536 2.411 2.108 -0.536 2.411 0.0000 0.0000 0.0001 0.0000
C7 0.263 -0.192 0.251 0.263 -0.192 0.251 -0.0002 0.0002 -0.0001 0.0000
O8 1.168 -1.554 -1.942 1.168 -1.554 -1.942 0.0001 -0.0005 0.0000 0.0000
P9 -0.142 -4.094 -2.734 -0.142 -4.094 -2.734 -0.0016 0.0016 -0.0010 0.0000
O10 -2.891 -4.149 -2.500 -2.891 -4.149 -2.500 0.0003 0.0004 0.0000 0.0000
O11 0.921 -4.554 -5.470 0.921 -4.554 -5.470 0.0003 -0.0002 0.0003 0.0000
C12 -0.216 -3.187 -7.515 -0.216 -3.187 -7.515 -0.0002 0.0000 0.0000 0.0000
O13 1.315 -6.130 -1.134 1.315 -6.130 -1.134 -0.0029 -0.0052 0.0009 0.0000
C14 0.392 -8.678 -1.178 0.392 -8.678 -1.178 -0.0654 0.0025 0.0123 0.0000
C15 -0.005 2.560 -0.489 -0.005 2.560 -0.489 0.0000 -0.0003 -0.0004 0.0000
H16 -4.146 7.529 3.032 -4.146 7.529 3.032 -0.0003 -0.0001 0.0000 0.0000
H17 -2.512 10.085 1.599 -2.512 10.085 1.599 -0.0001 0.0005 -0.0003 0.0000
H18 -1.231 8.601 4.310 -1.231 8.601 4.310 -0.0002 -0.0001 -0.0004 0.0000
H19 -2.714 3.527 2.373 -2.714 3.527 2.373 0.0002 0.0001 -0.0001 0.0000
H20 0.384 4.924 5.582 0.384 4.924 5.582 -0.0001 0.0001 0.0001 0.0000
H21 2.842 4.590 3.363 2.842 4.590 3.363 0.0004 0.0002 0.0000 0.0000
H22 2.623 0.843 6.212 2.623 0.843 6.212 -0.0002 0.0000 -0.0003 0.0000
H23 -0.539 0.349 5.369 -0.539 0.349 5.369 0.0000 0.0000 0.0000 0.0000
H24 3.977 0.066 1.772 3.977 0.066 1.772 0.0000 0.0000 0.0000 0.0000
H25 2.233 -2.531 2.906 2.233 -2.531 2.906 0.0000 -0.0002 0.0001 0.0000
H26 -1.587 -0.956 0.762 -1.587 -0.956 0.762 0.0000 0.0000 0.0000 0.0000
H27 0.559 -3.972 -9.240 0.559 -3.972 -9.240 0.0000 -0.0001 -0.0001 0.0000
H28 -2.257 -3.424 -7.474 -2.257 -3.424 -7.474 0.0000 0.0000 0.0000 0.0000
H29 0.266 -1.193 -7.377 0.266 -1.193 -7.377 0.0000 0.0000 0.0000 0.0000
H30 1.391 -9.681 0.303 1.391 -9.681 0.303 -0.0034 0.0004 0.0012 0.0000
H31 0.799 -9.537 -3.001 0.799 -9.537 -3.001 -0.0038 0.0005 0.0001 0.0000
H32 -2.037 -8.708 -0.752 -1.633 -8.703 -0.822 0.0767 0.0005 -0.0137 0.0160
H33 1.815 3.257 -1.169 1.815 3.257 -1.169 0.0001 0.0000 -0.0001 0.0000
H34 -1.373 2.752 -2.016 -1.373 2.752 -2.016 0.0001 0.0000 0.0001 0.0000

Sum of the work: 0.0160 hartree. Energy above the relaxed shape: 0.0196 hartree

COCN(C(N)=O)C(=O)O:

atom x y z x0 y0 z0 Fx Fy Fz work
C1 3.656 -0.754 -2.072 3.673 -0.769 -2.097 0.0079 -0.0023 -0.0236 0.0004
O2 2.977 -1.288 0.424 2.945 -1.332 0.430 -0.0008 -0.0106 0.0024 0.0003
C3 1.597 0.634 1.519 1.574 0.634 1.558 -0.0188 -0.0134 0.0323 0.0008
N4 -0.986 0.919 0.582 -0.976 0.882 0.554 0.0044 -0.0151 -0.0007 0.0003
C5 -2.701 -0.971 0.981 -2.746 -1.003 1.032 -0.0339 -0.0180 0.0165 0.0015
N6 -1.769 -3.141 2.092 -1.796 -3.119 2.113 -0.0110 0.0173 -0.0099 0.0002
O7 -5.031 -0.702 0.574 -5.005 -0.755 0.564 0.0327 -0.0059 0.0011 0.0006
C8 -1.541 3.083 -0.908 -1.528 3.075 -0.907 -0.0459 -0.0383 0.0144 -0.0001
O9 0.100 4.455 -1.382 0.119 4.540 -1.448 0.0524 0.0546 -0.0220 0.0035
O10 -3.904 3.341 -1.617 -3.901 3.341 -1.597 -0.0137 -0.0161 0.0063 0.0000
H11 4.737 -2.356 -2.806 4.767 -2.370 -2.764 -0.0019 0.0024 0.0050 0.0001
H12 4.848 0.936 -2.187 4.821 0.941 -2.149 -0.0043 -0.0010 0.0007 0.0001
H13 2.002 -0.534 -3.311 2.025 -0.504 -3.307 0.0027 0.0027 0.0047 0.0001
H14 1.499 0.179 3.562 1.453 0.167 3.555 -0.0014 0.0011 -0.0125 0.0001
H15 2.447 2.409 1.312 2.488 2.452 1.280 0.0139 0.0250 -0.0065 0.0009
H16 0.048 -3.579 1.750 0.027 -3.566 1.791 0.0010 -0.0028 0.0005 0.0000
H17 -3.046 -4.539 2.339 -3.050 -4.533 2.286 0.0039 0.0047 -0.0030 0.0001
H18 -4.921 1.841 -0.897 -4.887 1.915 -0.892 0.0126 0.0157 -0.0056 0.0008

Sum of the work: 0.0096 hartree. Energy above the relaxed shape: 0.0095 hartree

Br/C=C/c1cccs1:

atom x y z x0 y0 z0 Fx Fy Fz work
Br1 -7.135 2.765 2.693 -7.168 2.761 2.750 -0.0044 0.0032 0.0022 0.0001
C2 -4.426 0.751 1.672 -4.467 0.723 1.690 -0.0342 -0.0396 0.0080 0.0013
C3 -2.295 1.695 0.878 -2.278 1.697 0.900 0.0388 -0.0009 -0.0115 0.0002
C4 -0.118 0.135 0.045 -0.129 0.219 0.053 -0.0042 0.0448 0.0021 0.0019
C5 2.155 1.205 -0.755 2.145 1.166 -0.765 -0.0105 -0.0097 0.0033 0.0002
C6 3.845 -0.761 -1.439 3.888 -0.747 -1.473 0.0103 -0.0058 -0.0061 0.0003
C7 2.875 -3.170 -1.180 2.910 -3.116 -1.183 0.0095 0.0258 -0.0019 0.0009
S8 -0.097 -3.045 -0.072 -0.120 -3.037 -0.051 -0.0170 -0.0147 0.0056 0.0002
H9 -4.868 -1.322 1.728 -4.865 -1.276 1.786 0.0061 0.0245 0.0002 0.0006
H10 -2.024 3.727 0.854 -2.033 3.728 0.864 0.0017 -0.0021 -0.0012 0.0000
H11 2.486 3.274 -0.830 2.537 3.166 -0.848 -0.0013 -0.0209 0.0004 0.0011
H12 5.731 -0.500 -2.160 5.773 -0.383 -2.160 0.0016 0.0038 0.0003 0.0003
H13 3.788 -4.909 -1.601 3.807 -4.902 -1.563 0.0036 -0.0084 -0.0013 0.0000

Sum of the work: 0.0070 hartree. Energy above the relaxed shape: 0.0070 hartree

CO/C(CF)=N\O:

atom x y z x0 y0 z0 Fx Fy Fz work
C1 -3.464 -0.269 -0.144 -3.432 -0.404 -0.195 -0.0061 -0.1269 -0.0073 0.0087
O2 -1.096 -0.719 0.968 -1.157 -0.972 1.166 -0.0848 -0.0452 0.0465 0.0129
C3 1.065 -0.095 0.260 1.050 -0.088 0.300 0.0537 0.0558 -0.0764 -0.0017
C4 2.715 0.698 2.238 2.848 0.633 2.349 0.0694 -0.0465 0.0732 0.0102
F5 1.947 2.598 3.863 1.860 2.616 3.740 -0.0089 0.0096 -0.0165 0.0015
N6 1.819 0.287 -2.107 1.869 0.112 -1.966 0.1045 0.0431 0.1470 0.0092
O7 0.325 -0.590 -3.641 0.164 -0.844 -3.758 -0.1067 -0.0584 -0.1367 0.0240
H8 -4.807 -0.412 1.357 -4.927 -0.482 1.206 -0.0066 -0.0013 0.0095 -0.0003
H9 -3.949 -1.900 -1.646 -3.757 -1.773 -1.683 0.0112 0.0394 0.0329 0.0030
H10 -3.593 1.383 -0.952 -3.324 1.483 -1.002 -0.0017 0.0905 -0.0461 0.0054
H11 4.543 1.033 1.387 4.634 1.218 1.525 0.0028 0.0166 -0.0011 0.0016
H12 3.279 -0.898 3.795 3.121 -0.953 3.631 -0.0219 0.0239 -0.0437 0.0047
H13 1.003 -0.373 -5.350 1.051 -0.544 -5.309 -0.0049 -0.0005 0.0186 0.0003

Sum of the work: 0.0794 hartree. Energy above the relaxed shape: 0.0750 hartree